# Computed tautomers (gas phase, 298.15 K, ±1.5 kJ/mol)

tautomer A,tautomer B,ΔH (A to B) (kJ/mol),ΔG (A to B) (kJ/mol)
COC(O)=CP(=O)(O)O,COC(=O)CP(=O)(O)O,-62.1,-63.7
N=C(O)CP(=O)(O)O,NC(=O)CP(=O)(O)O,-60.3,-61.7
NC(O)=CP(=O)(O)O,NC(=O)CP(=O)(O)O,-50.7,-53.2
O=P(O)(O)C=[N+]([O-])O,O=[N+]([O-])CP(=O)(O)O,-42.1,-43.1